**Bonds broken and formed (computed, isolated molecules, 298.15 K, bond dissociation enthalpies in kJ/mol, ±2 kJ/mol)**

C#Cc1nc(C(F)(F)F)c[nH]1 + hydrogen peroxide, OO -> OC(F)(F)F + C#Cc1nc(O)c[nH]1; broken C-C in C#Cc1nc(C(F)(F)F)c[nH]1 480.8, O-O in hydrogen peroxide, OO 209.5; formed C-O in OC(F)(F)F 479.6, C-O in C#Cc1nc(O)c[nH]1 491.3; ΔH 690.3 - 970.9 = -280.6 kJ/mol

C#Cc1nc(C=C)c[nH]1 + water, O -> vinyl alcohol, C=CO + C#Cc1ncc[nH]1; broken C-C in C#Cc1nc(C=C)c[nH]1 513.9, O-H in water, O 496.4; formed C-O in vinyl alcohol, C=CO 458.8, C-H in C#Cc1ncc[nH]1 492.1; ΔH 1010.3 - 950.9 = 59.4 kJ/mol

C#Cc1nc(Cl)c[nH]1 + hydrogen, [H][H] -> acetylene, C#C + Clc1c[nH]cn1; broken C-C in C#Cc1nc(Cl)c[nH]1 600.0, H-H in hydrogen, [H][H] 435.4; formed C-H in acetylene, C#C 557.2, C-H in Clc1c[nH]cn1 491.8; ΔH 1035.4 - 1049.0 = -13.6 kJ/mol